Computed deprotonation enthalpies (gas phase, 298.15 K, ±0.5 kcal/mol)

CSCOC(=O)C(N)N(C)C:

ion formed: atom; deprotonation enthalpy (kcal/mol)
CSCOC(=O)[C-](N)N(C)C: C; 367.6
CSCOC(=O)C([NH-])N(C)C: N; 374.8

CSCOC(=O)C(N)S:

CSCOC(=O)C(N)[S-]: S; 337.2
CSCOC(=O)[C-](N)S: C; 358.3

CSCOC(=O)C(N)SC:

CSCOC(=O)[C-](N)SC: C; 356.1

CSCOC(=O)C(N)[N+](=O)[O-]:

CSCOC(=O)[C-](N)[N+](=O)[O-]: C; 336.0